## Calculated proton affinities (isolated molecules, 298.15 K, ±0.5 kcal/mol)

### CC1NC1OC(F)(F)F

ion formed: atom; proton affinity (kcal/mol)
CC1[NH2+]C1OC(F)(F)F: N; 208.8
CC1NC1[OH+]C(F)(F)F: O; 169.2

### C=Cc1nccc(F)n1

C=Cc1nc(F)cc[nH+]1: N; 214.3
C=Cc1nccc(F)[nH+]1: N; 207.4